Proton affinities of NCc1cccc(OCBr)c1 (computed, isolated molecules, 298.15 K, from a machine-learned potential, ±0.02 eV)

ion formed,atom,proton affinity (eV)
[NH3+]Cc1cccc(OCBr)c1,N,9.576
NCc1cccc([OH+]CBr)c1,O,8.001